Bonds broken and formed, calculated (isolated molecules, 298.15 K, bond dissociation enthalpies in kcal/mol, ±0.5 kcal/mol)

NCOC(=O)NCF + [H][H] (hydrogen) -> NCO + O=CNCF
Broken: O-C in NCOC(=O)NCF 100.9, H-H in [H][H] (hydrogen) 104.1
Formed: O-H in NCO 104.7, C-H in O=CNCF 94.5
ΔH = 205.0 - 199.2 = 5.8 kcal/mol

NCOC(=O)NCO + [H][H] (hydrogen) -> O=CNCO + NCO
Broken: C-O in NCOC(=O)NCO 100.2, H-H in [H][H] (hydrogen) 104.1
Formed: C-H in O=CNCO 95.2, O-H in NCO 104.7
ΔH = 204.3 - 199.9 = 4.4 kcal/mol